Heats of reaction (computed, isolated molecules, 298.15 K, from a machine-learned potential, ±4 kJ/mol)

reaction: ΔH (kJ/mol), Gibbs energy of reaction (kJ/mol)
COC(=O)c1ccc2c(S)c[nH]c2c1 + O[N+](=O)[O-] -> COC(=O)c1ccc2c(S)c([N+](=O)[O-])[nH]c2c1 + O: -121, -113
COC(=O)c1ccc2c(S)c[nH]c2c1 + C -> COC=O + Cc1ccc2c(S)c[nH]c2c1: 46, 34